Conformers (computed, isolated molecules, atoms numbered as in the SMILES, hydrogens last, ±0.4 kJ/mol):

**CCO[C@@H]1CO[C@@H]2CCCC[C@H]2C1**

{"conformer": "1", "shape": "C1-C2-O3-C4 -169°; C2-O3-C4-C5 -63°; O3 on C4 axial; C8 on C7 equatorial; C11 on C12 equatorial; O6 on C7 equatorial; C13 on C12 equatorial", "energy_above_the_lowest_kj_per_mol": 0.0}
{"conformer": "2", "shape": "C1-C2-O3-C4 -171°; C2-O3-C4-C5 -70°; O3 on C4 axial; C8 on C7 equatorial; C11 on C12 equatorial; O6 on C7 equatorial; C13 on C12 equatorial", "energy_above_the_lowest_kj_per_mol": 0.2}
{"conformer": "3", "shape": "C1-C2-O3-C4 -179°; C2-O3-C4-C5 -159°; O3 on C4 axial; C8 on C7 equatorial; C11 on C12 equatorial; O6 on C7 equatorial; C13 on C12 equatorial", "energy_above_the_lowest_kj_per_mol": 2.4}
{"conformer": "4", "shape": "C1-C2-O3-C4 85°; C2-O3-C4-C5 -154°; O3 on C4 axial; C8 on C7 equatorial; C11 on C12 equatorial; O6 on C7 equatorial; C13 on C12 equatorial", "energy_above_the_lowest_kj_per_mol": 7.3}
{"conformer": "5", "shape": "C1-C2-O3-C4 -172°; C2-O3-C4-C5 66°; O3 on C4 axial; C8 on C7 equatorial; C11 on C12 equatorial; O6 on C7 equatorial; C13 on C12 equatorial", "energy_above_the_lowest_kj_per_mol": 13.7}

**CCO[C@@H]1CO[C@H]2CCCC[C@@H]2C1**

{"conformer": "1", "shape": "C1-C2-O3-C4 179°; C2-O3-C4-C5 -163°; O3 on C4 equatorial; C8 on C7 equatorial; C11 on C12 equatorial; O6 on C7 equatorial; C13 on C12 equatorial", "energy_above_the_lowest_kj_per_mol": 0.0}
{"conformer": "2", "shape": "C1-C2-O3-C4 -175°; C2-O3-C4-C5 -78°; O3 on C4 equatorial; C8 on C7 equatorial; C11 on C12 equatorial; O6 on C7 equatorial; C13 on C12 equatorial", "energy_above_the_lowest_kj_per_mol": 0.5}
{"conformer": "3", "shape": "C1-C2-O3-C4 -83°; C2-O3-C4-C5 -87°; O3 on C4 equatorial; C8 on C7 equatorial; C11 on C12 equatorial; O6 on C7 equatorial; C13 on C12 equatorial", "energy_above_the_lowest_kj_per_mol": 4.4}
{"conformer": "4", "shape": "C1-C2-O3-C4 111°; C2-O3-C4-C5 -71°; O3 on C4 equatorial; C8 on C7 equatorial; C11 on C12 equatorial; O6 on C7 equatorial; C13 on C12 equatorial", "energy_above_the_lowest_kj_per_mol": 6.7}
{"conformer": "5", "shape": "C1-C2-O3-C4 178°; C2-O3-C4-C5 65°; O3 on C4 equatorial; C8 on C7 equatorial; C11 on C12 equatorial; O6 on C7 equatorial; C13 on C12 equatorial", "energy_above_the_lowest_kj_per_mol": 11.3}

**CCO[C@@H]1CO[C@H]2CCCC[C@H]2C1**

{"conformer": "1", "shape": "C1-C2-O3-C4 -179°; C2-O3-C4-C5 -157°", "energy_above_the_lowest_kj_per_mol": 0.0}
{"conformer": "2", "shape": "C1-C2-O3-C4 -173°; C2-O3-C4-C5 -68°", "energy_above_the_lowest_kj_per_mol": 2.0}
{"conformer": "3", "shape": "C1-C2-O3-C4 82°; C2-O3-C4-C5 -158°", "energy_above_the_lowest_kj_per_mol": 4.5}
{"conformer": "4", "shape": "C1-C2-O3-C4 176°; C2-O3-C4-C5 -172°", "energy_above_the_lowest_kj_per_mol": 6.2}
{"conformer": "5", "shape": "C1-C2-O3-C4 179°; C2-O3-C4-C5 -81°", "energy_above_the_lowest_kj_per_mol": 7.9}

**CC(=O)Oc1nccc([N+](=O)[O-])n1**

{"conformer": "1", "shape": "C1-C2-O4-C5 180°; C2-O4-C5-N6 92°; C8-C9-N10-O11 -3°", "energy_above_the_lowest_kj_per_mol": 0.0}
{"conformer": "2", "shape": "C1-C2-O4-C5 -40°; C2-O4-C5-N6 158°; C8-C9-N10-O11 -170°", "energy_above_the_lowest_kj_per_mol": 13.4}
{"conformer": "3", "shape": "C1-C2-O4-C5 39°; C2-O4-C5-N6 30°; C8-C9-N10-O11 2°", "energy_above_the_lowest_kj_per_mol": 16.5}

**CC(C)O[C@@H](c1ccc(Br)cc1)C(C)C**

{"conformer": "1", "shape": "C1-C2-O4-C5 -153°; C2-O4-C5-C6 72°; O4-C5-C6-C7 45°; O4-C5-C13-C14 -177°", "energy_above_the_lowest_kj_per_mol": 0.0}
{"conformer": "2", "shape": "C1-C2-O4-C5 64°; C2-O4-C5-C6 61°; O4-C5-C6-C7 48°; O4-C5-C13-C14 58°", "energy_above_the_lowest_kj_per_mol": 0.8}
{"conformer": "3", "shape": "C1-C2-O4-C5 84°; C2-O4-C5-C6 73°; O4-C5-C6-C7 33°; O4-C5-C13-C14 -61°", "energy_above_the_lowest_kj_per_mol": 1.8}
{"conformer": "4", "shape": "C1-C2-O4-C5 170°; C2-O4-C5-C6 102°; O4-C5-C6-C7 22°; O4-C5-C13-C14 66°", "energy_above_the_lowest_kj_per_mol": 3.8}
{"conformer": "5", "shape": "C1-C2-O4-C5 164°; C2-O4-C5-C6 91°; O4-C5-C6-C7 43°; O4-C5-C13-C14 -178°", "energy_above_the_lowest_kj_per_mol": 4.3}

**N#C[C@@](N)([SiH3])CF**

{"conformer": "1", "shape": "C2-C3-N4-H8 54°; C2-C3-C6-F7 64°", "energy_above_the_lowest_kj_per_mol": 0.0}
{"conformer": "2", "shape": "C2-C3-N4-H8 64°; C2-C3-C6-F7 -64°", "energy_above_the_lowest_kj_per_mol": 5.6}
{"conformer": "3", "shape": "C2-C3-N4-H8 64°; C2-C3-C6-F7 -165°", "energy_above_the_lowest_kj_per_mol": 8.3}
{"conformer": "4", "shape": "C2-C3-N4-H8 44°; C2-C3-C6-F7 -72°", "energy_above_the_lowest_kj_per_mol": 12.9}
{"conformer": "5", "shape": "C2-C3-N4-H8 171°; C2-C3-C6-F7 57°", "energy_above_the_lowest_kj_per_mol": 20.2}